Calculated positions (Å), relaxed molecules. Atoms in the order of the SMILES, hydrogens last

atom x y z
C1 1.38 -2.36 -2.82
C2 1.72 -2.24 -1.54
C3 1.39 -1.06 -0.68
C4 0.46 -1.45 0.46
C5 0.11 -0.31 1.42
N6 -0.80 -0.84 2.44
C7 1.37 0.18 2.04
N8 2.36 0.52 2.54
C9 -0.58 0.83 0.69
C10 -1.87 0.62 0.21
C11 -2.54 1.61 -0.51
C12 -1.89 2.81 -0.73
F13 -2.52 3.77 -1.43
C14 -0.61 3.06 -0.27
C15 0.04 2.06 0.45
H16 0.84 -1.57 -3.33
H17 1.64 -3.23 -3.39
H18 2.27 -3.05 -1.06
H19 0.93 -0.28 -1.29
H20 2.31 -0.64 -0.26
H21 -0.49 -1.82 0.06
H22 0.90 -2.26 1.04
H23 -0.35 -1.58 2.95
H24 -1.05 -0.12 3.10
H25 -2.37 -0.32 0.41
H26 -3.54 1.46 -0.89
H27 -0.15 4.01 -0.46
H28 1.04 2.24 0.82

Bonds of each atom but hydrogen, with their lengths:
C1: C2 1.33, H16 1.08, H17 1.07
C2: C1 1.33, C3 1.50, H18 1.09
C3: C2 1.50, C4 1.52, H19 1.09, H20 1.10
C4: C3 1.52, C5 1.53, H21 1.10, H22 1.09
C5: C4 1.53, N6 1.47, C7 1.49, C9 1.52
N6: C5 1.47, H23 1.01, H24 1.01
C7: C5 1.49, N8 1.16
N8: C7 1.16
C9: C5 1.52, C10 1.39, C15 1.40
C10: C9 1.39, C11 1.40, H25 1.08
C11: C10 1.40, C12 1.38, H26 1.08
C12: C11 1.38, F13 1.34, C14 1.38
F13: C12 1.34
C14: C12 1.38, C15 1.39, H27 1.07
C15: C9 1.40, C14 1.39, H28 1.08

Double bond: C1=C2
Triple bond: C7#N8
Aromatic bonds: C9:C10, C9:C15, C10:C11, C11:C12, C12:C14, C14:C15

SMILES: C=CCC[C@@](N)(C#N)c1ccc(F)cc1


atom x y z
C1 -1.72 2.93 1.34
N2 -1.21 2.04 0.30
C3 -1.21 2.70 -0.99
C4 0.12 1.59 0.63
O5 0.12 0.72 1.74
C6 -0.54 -0.51 1.47
C7 0.21 -1.36 0.48
C8 1.59 -1.52 0.61
C9 2.30 -2.30 -0.29
C10 1.62 -2.95 -1.33
C11 2.35 -3.76 -2.26
N12 2.94 -4.41 -3.01
C13 0.24 -2.80 -1.46
C14 -0.45 -2.01 -0.56
H15 -2.75 3.19 1.11
H16 -1.13 3.85 1.42
H17 -1.69 2.41 2.30
H18 -2.22 3.02 -1.23
H19 -0.87 2.01 -1.76
H20 -0.56 3.60 -1.01
H21 0.54 1.10 -0.25
H22 0.79 2.41 0.93
H23 -1.55 -0.33 1.11
H24 -0.60 -1.02 2.43
H25 2.11 -1.01 1.41
H26 3.37 -2.42 -0.20
H27 -0.27 -3.30 -2.27
H28 -1.52 -1.87 -0.67

Bonds of each atom but hydrogen, with their lengths:
C1: N2 1.46, H15 1.09, H16 1.10, H17 1.09
N2: C1 1.46, C3 1.45, C4 1.44
C3: N2 1.45, H18 1.09, H19 1.09, H20 1.11
C4: N2 1.44, O5 1.41, H21 1.09, H22 1.10
O5: C4 1.41, C6 1.42
C6: O5 1.42, C7 1.51, H23 1.09, H24 1.09
C7: C6 1.51, C8 1.40, C14 1.39
C8: C7 1.40, C9 1.39, H25 1.08
C9: C8 1.39, C10 1.40, H26 1.08
C10: C9 1.40, C11 1.43, C13 1.39
C11: C10 1.43, N12 1.15
N12: C11 1.15
C13: C10 1.39, C14 1.38, H27 1.08
C14: C7 1.39, C13 1.38, H28 1.08

Triple bond: C11#N12
Aromatic bonds: C7:C8, C7:C14, C8:C9, C9:C10, C10:C13, C13:C14

SMILES: CN(C)COCc1ccc(C#N)cc1


atom x y z
C1 -1.99 1.73 -0.08
C2 -0.50 1.40 0.00
C3 0.18 1.72 -1.33
C4 0.15 2.18 1.13
C5 -0.39 -0.10 0.27
O6 0.98 -0.49 0.36
Si7 1.48 -1.95 0.86
C8 1.26 -3.25 -0.50
C9 -0.13 -3.41 -0.86
N10 -1.26 -3.49 -1.12
H11 -2.48 1.17 -0.88
H12 -2.12 2.80 -0.29
H13 -2.49 1.51 0.86
H14 1.24 1.48 -1.29
H15 -0.27 1.16 -2.15
H16 0.08 2.79 -1.55
H17 0.06 3.25 0.94
H18 1.21 1.94 1.22
H19 -0.33 1.97 2.08
H20 -0.90 -0.33 1.22
H21 -0.89 -0.66 -0.52
H22 0.72 -2.41 2.04
H23 2.92 -1.85 1.14
H24 1.66 -4.21 -0.15
H25 1.83 -2.95 -1.38

Bonds of each atom but hydrogen, with their lengths:
C1: C2 1.53, H11 1.09, H12 1.10, H13 1.09
C2: C1 1.53, C3 1.53, C4 1.52, C5 1.53
C3: C2 1.53, H14 1.09, H15 1.09, H16 1.10
C4: C2 1.52, H17 1.09, H18 1.09, H19 1.08
C5: C2 1.53, O6 1.43, H20 1.10, H21 1.09
O6: C5 1.43, Si7 1.62
Si7: O6 1.62, C8 1.89, H22 1.48, H23 1.47
C8: Si7 1.89, C9 1.44, H24 1.10, H25 1.09
C9: C8 1.44, N10 1.16
N10: C9 1.16

Triple bond: C9#N10

SMILES: CC(C)(C)CO[SiH2]CC#N


atom x y z
O1 -1.82 2.00 0.39
C2 -2.15 1.87 -0.76
O3 -2.64 2.89 -1.49
C4 -2.11 0.59 -1.54
C5 -1.32 -0.47 -0.81
C6 0.15 -0.15 -0.68
N7 0.66 0.58 -1.60
O8 2.03 0.81 -1.40
C9 0.89 -0.69 0.49
C10 2.01 -1.51 0.34
C11 2.61 -2.01 1.49
N12 2.20 -1.75 2.73
C13 1.13 -0.95 2.85
C14 0.44 -0.41 1.78
H15 -2.66 3.66 -0.90
H16 -3.14 0.27 -1.70
H17 -1.69 0.81 -2.52
H18 -1.72 -0.60 0.19
H19 -1.42 -1.43 -1.32
H20 2.24 1.41 -2.12
H21 2.40 -1.75 -0.63
H22 3.48 -2.66 1.40
H23 0.81 -0.74 3.86
H24 -0.41 0.23 1.94

Bonds of each atom but hydrogen, with their lengths:
O1: C2 1.20
C2: O1 1.20, O3 1.35, C4 1.50
O3: C2 1.35, H15 0.97
C4: C2 1.50, C5 1.51, H16 1.09, H17 1.09
C5: C4 1.51, C6 1.51, H18 1.08, H19 1.09
C6: C5 1.51, N7 1.28, C9 1.49
N7: C6 1.28, O8 1.40
O8: N7 1.40, H20 0.96
C9: C6 1.49, C10 1.40, C14 1.39
C10: C9 1.40, C11 1.39, H21 1.07
C11: C10 1.39, N12 1.33, H22 1.09
N12: C11 1.33, C13 1.34
C13: N12 1.34, C14 1.38, H23 1.08
C14: C9 1.39, C13 1.38, H24 1.08

Double bonds: O1=C2, C6=N7
Aromatic bonds: C9:C10, C9:C14, C10:C11, C11:N12, N12:C13, C13:C14

SMILES: O=C(O)CC/C(=N/O)c1ccncc1


atom x y z
C1 -0.67 1.92 -3.60
C2 -0.15 0.85 -2.69
O3 0.10 -0.28 -3.01
O4 -0.01 1.32 -1.43
C5 0.41 0.34 -0.45
C6 1.01 1.14 0.70
C7 1.59 0.24 1.76
C8 2.96 -0.34 1.53
C9 2.74 0.72 2.58
C10 -0.75 -0.52 -0.04
C11 -0.68 -1.90 -0.16
C12 -1.74 -2.71 0.24
C13 -2.87 -2.10 0.76
F14 -3.90 -2.87 1.15
C15 -2.98 -0.73 0.89
C16 -1.91 0.06 0.49
H17 -0.09 2.83 -3.48
H18 -1.70 2.15 -3.34
H19 -0.62 1.57 -4.63
H20 1.18 -0.28 -0.90
H21 1.79 1.78 0.30
H22 0.24 1.79 1.13
H23 0.88 -0.41 2.26
H24 3.48 -0.05 0.63
H25 3.16 -1.35 1.87
H26 2.79 0.43 3.62
H27 3.12 1.71 2.37
H28 0.20 -2.35 -0.60
H29 -1.71 -3.78 0.15
H30 -3.88 -0.30 1.30
H31 -1.98 1.14 0.58

Bonds of each atom but hydrogen, with their lengths:
C1: C2 1.50, H17 1.09, H18 1.09, H19 1.09
C2: C1 1.50, O3 1.20, O4 1.35
O3: C2 1.20
O4: C2 1.35, C5 1.45
C5: O4 1.45, C6 1.52, C10 1.50, H20 1.09
C6: C5 1.52, C7 1.51, H21 1.09, H22 1.10
C7: C6 1.51, C8 1.51, C9 1.49, H23 1.08
C8: C7 1.51, C9 1.51, H24 1.08, H25 1.08
C9: C7 1.49, C8 1.51, H26 1.08, H27 1.08
C10: C5 1.50, C11 1.39, C16 1.40
C11: C10 1.39, C12 1.39, H28 1.08
C12: C11 1.39, C13 1.39, H29 1.07
C13: C12 1.39, F14 1.34, C15 1.38
F14: C13 1.34
C15: C13 1.38, C16 1.39, H30 1.08
C16: C10 1.40, C15 1.39, H31 1.09

Double bond: C2=O3
Aromatic bonds: C10:C11, C10:C16, C11:C12, C12:C13, C13:C15, C15:C16

SMILES: CC(=O)O[C@@H](CC1CC1)c1ccc(F)cc1


atom x y z
C1 -1.95 -1.50 -3.92
O2 -2.56 -1.15 -2.70
C3 -1.75 -0.98 -1.62
C4 -0.36 -1.12 -1.65
C5 0.38 -0.92 -0.49
C6 -0.24 -0.59 0.72
C7 0.56 -0.34 1.96
C8 0.80 1.15 2.19
S9 1.67 1.30 3.79
C10 1.57 1.83 1.07
N11 2.85 1.17 0.84
C12 -1.63 -0.46 0.73
C13 -2.38 -0.65 -0.42
H14 -1.42 -2.45 -3.83
H15 -2.75 -1.60 -4.64
H16 -1.26 -0.73 -4.25
H17 0.15 -1.37 -2.57
H18 1.45 -1.01 -0.52
H19 1.53 -0.85 1.89
H20 0.04 -0.75 2.83
H21 -0.17 1.65 2.30
H22 1.65 2.64 3.86
H23 0.98 1.74 0.15
H24 1.65 2.89 1.30
H25 3.43 1.27 1.67
H26 3.34 1.61 0.08
H27 -2.14 -0.22 1.65
H28 -3.46 -0.56 -0.42

Bonds of each atom but hydrogen, with their lengths:
C1: O2 1.41, H14 1.09, H15 1.08, H16 1.09
O2: C1 1.41, C3 1.36
C3: O2 1.36, C4 1.40, C13 1.39
C4: C3 1.40, C5 1.39, H17 1.08
C5: C4 1.39, C6 1.40, H18 1.07
C6: C5 1.40, C7 1.50, C12 1.40
C7: C6 1.50, C8 1.53, H19 1.10, H20 1.09
C8: C7 1.53, S9 1.83, C10 1.52, H21 1.10
S9: C8 1.83, H22 1.34
C10: C8 1.52, N11 1.46, H23 1.10, H24 1.09
N11: C10 1.46, H25 1.02, H26 1.01
C12: C6 1.40, C13 1.39, H27 1.08
C13: C3 1.39, C12 1.39, H28 1.08

Aromatic bonds: C3:C4, C3:C13, C4:C5, C5:C6, C6:C12, C12:C13

SMILES: COc1ccc(C[C@@H](S)CN)cc1